**Computed conformers (gas phase, atoms numbered as in the SMILES, hydrogens last, from a machine-learned potential, ±0.4 kJ/mol)**

C[C@@H](Cc1c[nH]c2ccccc12)c1nnsn1

| conformer | shape | energy above the lowest (kJ/mol) |
| --- | --- | --- |
| 1 | C1-C2-C3-C4 -177°; C2-C3-C4-C5 89°; C1-C2-C13-N14 -49° | 0.0 |
| 2 | C1-C2-C3-C4 -179°; C2-C3-C4-C5 -103°; C1-C2-C13-N14 112° | 2.8 |
| 3 | C1-C2-C3-C4 -65°; C2-C3-C4-C5 108°; C1-C2-C13-N14 145° | 4.0 |
| 4 | C1-C2-C3-C4 -65°; C2-C3-C4-C5 109°; C1-C2-C13-N14 -57° | 4.3 |

C[C@@H](Cc1c[nH]nn1)[C@@H](CF)c1nnns1

| conformer | shape | energy above the lowest (kJ/mol) |
| --- | --- | --- |
| 1 | C1-C2-C3-C4 62°; C2-C3-C4-C5 93°; C1-C2-C9-C10 52°; C2-C9-C10-F11 57°; C2-C9-C12-N13 106° | 0.0 |
| 2 | C1-C2-C3-C4 -154°; C2-C3-C4-C5 -123°; C1-C2-C9-C10 62°; C2-C9-C10-F11 59°; C2-C9-C12-N13 107° | 1.8 |
| 3 | C1-C2-C3-C4 61°; C2-C3-C4-C5 -110°; C1-C2-C9-C10 58°; C2-C9-C10-F11 180°; C2-C9-C12-N13 -62° | 5.8 |
| 4 | C1-C2-C3-C4 -179°; C2-C3-C4-C5 89°; C1-C2-C9-C10 -66°; C2-C9-C10-F11 69°; C2-C9-C12-N13 77° | 7.9 |
| 5 | C1-C2-C3-C4 -66°; C2-C3-C4-C5 122°; C1-C2-C9-C10 51°; C2-C9-C10-F11 56°; C2-C9-C12-N13 118° | 9.8 |

C[C@@H](Cc1ccc(C(F)F)c2nnccc12)c1ccccc1CO

| conformer | shape | energy above the lowest (kJ/mol) |
| --- | --- | --- |
| 1 | C1-C2-C3-C4 -54°; C2-C3-C4-C5 109°; C6-C7-C8-F9 93°; C1-C2-C17-C18 -28°; C21-C22-C23-O24 118° | 0.0 |
| 2 | C1-C2-C3-C4 -160°; C2-C3-C4-C5 88°; C6-C7-C8-F9 90°; C1-C2-C17-C18 -56°; C21-C22-C23-O24 -104° | 2.4 |
| 3 | C1-C2-C3-C4 -66°; C2-C3-C4-C5 102°; C6-C7-C8-F9 21°; C1-C2-C17-C18 -67°; C21-C22-C23-O24 1° | 7.5 |
| 4 | C1-C2-C3-C4 -70°; C2-C3-C4-C5 -14°; C6-C7-C8-F9 97°; C1-C2-C17-C18 -32°; C21-C22-C23-O24 109° | 7.8 |
| 5 | C1-C2-C3-C4 -66°; C2-C3-C4-C5 -21°; C6-C7-C8-F9 95°; C1-C2-C17-C18 -43°; C21-C22-C23-O24 112° | 7.9 |

C[C@@H](Cc1cccc(C(F)F)c1C(=O)Oc1cnn[nH]1)C(C)(C)C

| conformer | shape | energy above the lowest (kJ/mol) |
| --- | --- | --- |
| 1 | C1-C2-C3-C4 -51°; C2-C3-C4-C5 114°; C7-C8-C9-F10 124°; C8-C12-C13-O14 -51°; C12-C13-O15-C16 176°; hydrogen bond N20-H···O14 2.10 Å | 0.0 |
| 2 | C1-C2-C3-C4 -70°; C2-C3-C4-C5 104°; C7-C8-C9-F10 -97°; C8-C12-C13-O14 117°; C12-C13-O15-C16 178°; hydrogen bond N20-H···O14 2.10 Å | 2.7 |
| 3 | C1-C2-C3-C4 -67°; C2-C3-C4-C5 106°; C7-C8-C9-F10 32°; C8-C12-C13-O14 125°; C12-C13-O15-C16 179° | 6.2 |
| 4 | C1-C2-C3-C4 -155°; C2-C3-C4-C5 54°; C7-C8-C9-F10 126°; C8-C12-C13-O14 -60°; C12-C13-O15-C16 176°; hydrogen bond N20-H···O14 2.11 Å | 12.3 |
| 5 | C1-C2-C3-C4 -169°; C2-C3-C4-C5 -118°; C7-C8-C9-F10 99°; C8-C12-C13-O14 -123°; C12-C13-O15-C16 -176° | 15.7 |